## Calculated enthalpies of isomers of C4H6BrF3O3 (gas phase, 298.15 K, ±0.9 kJ/mol)

{"isomer": "O[C@@H](CBr)[C@@H](O)OC(F)(F)F", "enthalpy_above_the_lowest_of_these_kj_per_mol": 0.0}
{"isomer": "O[C@H](CBr)[C@@H](O)OC(F)(F)F", "enthalpy_above_the_lowest_of_these_kj_per_mol": 2.9}